**Computed bonds broken and formed (isolated molecules, 298.15 K, bond dissociation enthalpies in kcal/mol, machine-learned potential, ±0.5 kcal/mol)**

CCC(=O)NCC(C)C + [H][H] → CC(C)CNC=O + CC; broken C-C in CCC(=O)NCC(C)C 87.1, H-H in [H][H] 104.1; formed C-H in CC(C)CNC=O 94.1, C-H in CC 101.0; ΔH 191.2 - 195.1 = -3.9 kcal/mol